## Calculated electron affinities of radicals (isolated molecules, 298.15 K, from a machine-learned potential, ±0.02 eV)

radical: anion; electron affinity (eV)
- [NH]C(=O)c1cnccc1CO: [NH-]C(=O)c1cnccc1CO; 3.683
- [NH]C(=O)c1cnccc1Cl: [NH-]C(=O)c1cnccc1Cl; 3.318
- [NH]C(=O)c1cnccc1N: [NH-]C(=O)c1cnccc1N; 3.345
- [NH]c1ccncc1C(N)=O: [NH-]c1ccncc1C(N)=O; 2.956
- NC(=O)c1cnccc1[S]: NC(=O)c1cnccc1[S-]; 3.384